## Tautomers, computed (gas phase, 298.15 K, ±0.4 kcal/mol)

tautomer A: tautomer B, ΔH (A to B) (kcal/mol), ΔG (A to B) (kcal/mol)
- C#Cc1cnc(=N)[nH]c1: C#Cc1cnc(N)nc1, -17.3, -16.8